Computed positions (Å), a relaxed molecule. Atoms in no particular order

atom x y z
H1 0.188 -0.691 0.495
H2 1.104 -2.562 -3.822
O3 -2.095 -0.345 1.571
H4 -0.453 -1.891 -2.030
H5 -1.541 0.156 4.371
O6 -1.362 0.992 3.924
C7 0.188 -1.151 -2.494
C8 -0.799 0.566 -0.942
C9 -0.140 0.348 0.420
C10 0.943 1.117 -2.680
H11 -1.139 -1.697 2.822
C12 1.821 0.743 -3.693
H13 -1.079 1.617 -1.041
O14 -0.559 -1.623 3.590
H15 0.892 2.153 -2.367
H16 -1.537 1.635 1.413
C17 -1.073 0.656 1.572
H18 0.753 0.974 0.499
C19 -0.383 0.705 2.935
C20 0.116 0.177 -2.069
H21 -2.756 -0.057 2.207
H22 1.056 -0.853 2.519
C23 0.353 -0.573 3.305
H24 0.918 -0.408 4.222
H25 0.332 1.532 2.922
C26 1.066 -1.530 -3.503
H27 -1.717 -0.022 -0.985
H28 2.452 1.487 -4.160
C29 1.885 -0.582 -4.106
H30 2.565 -0.873 -4.894

Bonds of each atom but hydrogen, with their lengths:
O3: C17 1.431, H21 0.961
O6: H5 0.965, C19 1.421
C7: H4 1.083, C20 1.396, C26 1.390
C8: C9 1.529, H13 1.092, C20 1.503, H27 1.091
C9: H1 1.092, C8 1.529, C17 1.514, H18 1.093
C10: C12 1.392, H15 1.083, C20 1.393
C12: C10 1.392, H28 1.082, C29 1.389
O14: H11 0.965, C23 1.420
C17: O3 1.431, C9 1.514, H16 1.095, C19 1.528
C19: O6 1.421, C17 1.528, C23 1.520, H25 1.093
C20: C7 1.396, C8 1.503, C10 1.393
C23: O14 1.420, C19 1.520, H22 1.091, H24 1.090
C26: H2 1.081, C7 1.390, C29 1.390
C29: C12 1.389, C26 1.390, H30 1.081

Aromatic bonds: C7:C20, C7:C26, C10:C12, C10:C20, C12:C29, C26:C29

SMILES: OC[C@H](O)[C@H](O)CCc1ccccc1

Atoms in the order of the SMILES: O14, C23, C19, O6, C17, O3, C9, C8, C20, C10, C12, C29, C26, C7